Bond dissociation enthalpies (computed, isolated molecules, 298.15 K, machine-learned potential, ±0.4 kcal/mol)

**CC(=O)C=[N+](C)[O-]**

bond,radicals formed,bond dissociation enthalpy (kcal/mol)
C-H,CC(=O)[C]=[N+](C)[O-] + [H],115.2
C-C,C[C]=O + [CH]=[N+](C)[O-],100.1
C-H,[CH2]C(=O)C=[N+](C)[O-] + [H],95.7
C-H,[CH2][N+]([O-])=CC(C)=O + [H],95.3
C-C,[CH3] + C[N+]([O-])=C[C]=O,86.5

**CC(=O)CC=[N+](C)[O-]**

bond,radicals formed,bond dissociation enthalpy (kcal/mol)
C-H,CC(=O)C[C]=[N+](C)[O-] + [H],113.4
C-C,[CH2]C(C)=O + [CH]=[N+](C)[O-],102.4
C-H,[CH2]C(=O)CC=[N+](C)[O-] + [H],95.9
C-H,[CH2][N+]([O-])=CCC(C)=O + [H],95.4
C-C,[CH3] + C[N+]([O-])=CC[C]=O,85.8
C-H,CC(=O)[CH]C=[N+](C)[O-] + [H],72.9
C-C,C[C]=O + [CH2]C=[N+](C)[O-],59.8

**CC(C)C=[N+](C)[O-]**

bond,radicals formed,bond dissociation enthalpy (kcal/mol)
C-H,CC(C)[C]=[N+](C)[O-] + [H],112.5
C-C,C[CH]C + [CH]=[N+](C)[O-],105.7
C-H,[CH2]C(C)C=[N+](C)[O-] + [H],102.0
C-H,[CH2][N+]([O-])=CC(C)C + [H],95.3
C-H,C[C](C)C=[N+](C)[O-] + [H],75.6
C-C,[CH3] + C[CH]C=[N+](C)[O-],64.6